Enthalpies of isomers (calculated, gas phase, 298.15 K):

C15H22N2O2S2 (±0.013 eV):

{"isomer": "NS(=O)(=O)[C@@]12CSC[C@H]1CCCC[C@@H]2Nc1ccccc1", "relative_enthalpy_ev": 0.136}
{"isomer": "NS(=O)(=O)[C@@]12CSC[C@@H]1CCCC[C@@H]2Nc1ccccc1", "relative_enthalpy_ev": 0.084}
{"isomer": "NS(=O)(=O)[C@@]12CSC[C@H]1CCCC[C@H]2Nc1ccccc1", "relative_enthalpy_ev": 0.075}
{"isomer": "NS(=O)(=O)[C@@]12CSC[C@@H]1CCCC[C@H]2Nc1ccccc1", "relative_enthalpy_ev": 0.000}

C11H10BrClS (±0.01 eV):

{"isomer": "C=C[C@@H](Br)S/C=C\\c1ccc(Cl)cc1", "relative_enthalpy_ev": 0.035}
{"isomer": "C=C[C@@H](Br)S/C=C/c1ccc(Cl)cc1", "relative_enthalpy_ev": 0.000}

C7H12ClFN2 (±0.009 eV):

{"isomer": "C/C(=C\\N(C)C)[C@@]1(Cl)N[C@@H]1F", "relative_enthalpy_ev": 0.136}
{"isomer": "C/C(=C\\N(C)C)[C@@]1(Cl)N[C@H]1F", "relative_enthalpy_ev": 0.022}
{"isomer": "C/C(=C/N(C)C)[C@@]1(Cl)N[C@@H]1F", "relative_enthalpy_ev": 0.002}
{"isomer": "C/C(=C/N(C)C)[C@@]1(Cl)N[C@H]1F", "relative_enthalpy_ev": 0.000}

C14H20N2O2 (±0.03 eV):

{"isomer": "C#C[C@@]1(C(=O)[C@@]23CNCC[C@@H]2NC3)CCCOC1", "relative_enthalpy_ev": 3.162}
{"isomer": "O/N=C/c1ccc(O)c(CCC[C@@H]2CCNC2)c1", "relative_enthalpy_ev": 1.581}
{"isomer": "CNc1nccc2c1[C@@H](CCO)C[C@@H]1CC[C@@H]1O2", "relative_enthalpy_ev": 0.930}
{"isomer": "C=C[C@@H]1CCCCC[C@H]1NC(=O)Nc1ccco1", "relative_enthalpy_ev": 0.449}
{"isomer": "CN(C)c1ccccc1NC(=O)[C@@H]1CCCOC1", "relative_enthalpy_ev": 0.000}

C16H15N3O2S (±0.014 eV):

{"isomer": "C[C@@H](c1ccccc1)[C@@]12O[C@H](CC(=O)c3nccnn3)[C@@H]1S2", "relative_enthalpy_ev": 0.038}
{"isomer": "C[C@@H](c1ccccc1)[C@@]12O[C@@H](CC(=O)c3nccnn3)[C@@H]1S2", "relative_enthalpy_ev": 0.000}

C11H12FNS (±0.01 eV):

{"isomer": "C=C[C@@H](S/C=C\\F)c1ccc(N)cc1", "relative_enthalpy_ev": 0.002}
{"isomer": "C=C[C@@H](S/C=C/F)c1ccc(N)cc1", "relative_enthalpy_ev": 0.000}

C13H12N4O4 (±0.04 eV):

{"isomer": "C[C@@H](c1cc([N+](=O)[O-])c[nH]1)c1cc(NOC#N)ccc1O", "relative_enthalpy_ev": 5.058}
{"isomer": "COc1ccncc1C(=O)Oc1ncc(NC(C)=O)cn1", "relative_enthalpy_ev": 0.000}

C11H11BrO2 (±0.01 eV):

{"isomer": "Cc1ccc(COC(=O)/C=C\\Br)cc1", "relative_enthalpy_ev": 0.128}
{"isomer": "Cc1ccc(COC(=O)/C=C/Br)cc1", "relative_enthalpy_ev": 0.000}